Calculated bond dissociation enthalpy by substituent (isolated molecules, 298.15 K, from a machine-learned potential, ±0.6 kcal/mol)

substituent      molecule                            product                                      bond dissociation enthalpy (kcal/mol)
hydroxymethyl    CC(C)CNC(=O)c1cccc(CO)c1            CC(C)[CH]NC(=O)c1cccc(CO)c1 + [H]            92.9
methylthio       CSc1cccc(C(=O)NCC(C)C)c1            CSc1cccc(C(=O)N[CH]C(C)C)c1 + [H]            93.2
acetyl           CC(=O)c1cccc(C(=O)NCC(C)C)c1        CC(=O)c1cccc(C(=O)N[CH]C(C)C)c1 + [H]        93.2
nitro            CC(C)CNC(=O)c1cccc([N+](=O)[O-])c1  CC(C)[CH]NC(=O)c1cccc([N+](=O)[O-])c1 + [H]  93.4
mercapto         CC(C)CNC(=O)c1cccc(S)c1             CC(C)[CH]NC(=O)c1cccc(S)c1 + [H]             93.4
ethynyl          C#Cc1cccc(C(=O)NCC(C)C)c1           C#Cc1cccc(C(=O)N[CH]C(C)C)c1 + [H]           93.4
H                CC(C)CNC(=O)c1ccccc1                CC(C)[CH]NC(=O)c1ccccc1 + [H]                93.5
ethyl            CCc1cccc(C(=O)NCC(C)C)c1            CCc1cccc(C(=O)N[CH]C(C)C)c1 + [H]            93.5
chloro           CC(C)CNC(=O)c1cccc(Cl)c1            CC(C)[CH]NC(=O)c1cccc(Cl)c1 + [H]            93.5
tert-butyl       CC(C)CNC(=O)c1cccc(C(C)(C)C)c1      CC(C)[CH]NC(=O)c1cccc(C(C)(C)C)c1 + [H]      93.5
vinyl            C=Cc1cccc(C(=O)NCC(C)C)c1           C=Cc1cccc(C(=O)N[CH]C(C)C)c1 + [H]           93.5
fluoro           CC(C)CNC(=O)c1cccc(F)c1             CC(C)[CH]NC(=O)c1cccc(F)c1 + [H]             93.5
bromo            CC(C)CNC(=O)c1cccc(Br)c1            CC(C)[CH]NC(=O)c1cccc(Br)c1 + [H]            93.5
cyano            CC(C)CNC(=O)c1cccc(C#N)c1           CC(C)[CH]NC(=O)c1cccc(C#N)c1 + [H]           93.5
methyl           Cc1cccc(C(=O)NCC(C)C)c1             Cc1cccc(C(=O)N[CH]C(C)C)c1 + [H]             93.6
cyclopropyl      CC(C)CNC(=O)c1cccc(C2CC2)c1         CC(C)[CH]NC(=O)c1cccc(C2CC2)c1 + [H]         93.6
carbamoyl        CC(C)CNC(=O)c1cccc(C(N)=O)c1        CC(C)[CH]NC(=O)c1cccc(C(N)=O)c1 + [H]        93.6
aminomethyl      CC(C)CNC(=O)c1cccc(CN)c1            CC(C)[CH]NC(=O)c1cccc(CN)c1 + [H]            93.7
acetoxy          CC(=O)Oc1cccc(C(=O)NCC(C)C)c1       CC(=O)Oc1cccc(C(=O)N[CH]C(C)C)c1 + [H]       93.8
methylsulfonyl   CC(C)CNC(=O)c1cccc(S(C)(=O)=O)c1    CC(C)[CH]NC(=O)c1cccc(S(C)(=O)=O)c1 + [H]    93.8
methoxycarbonyl  COC(=O)c1cccc(C(=O)NCC(C)C)c1       COC(=O)c1cccc(C(=O)N[CH]C(C)C)c1 + [H]       93.9
formyl           CC(C)CNC(=O)c1cccc(C=O)c1           CC(C)[CH]NC(=O)c1cccc(C=O)c1 + [H]           93.9
trifluoromethyl  CC(C)CNC(=O)c1cccc(C(F)(F)F)c1      CC(C)[CH]NC(=O)c1cccc(C(F)(F)F)c1 + [H]      93.9
dimethylamino    CC(C)CNC(=O)c1cccc(N(C)C)c1         CC(C)[CH]NC(=O)c1cccc(N(C)C)c1 + [H]         93.9
hydroxy          CC(C)CNC(=O)c1cccc(O)c1             CC(C)[CH]NC(=O)c1cccc(O)c1 + [H]             94.0
amino            CC(C)CNC(=O)c1cccc(N)c1             CC(C)[CH]NC(=O)c1cccc(N)c1 + [H]             94.1
methoxy          COc1cccc(C(=O)NCC(C)C)c1            COc1cccc(C(=O)N[CH]C(C)C)c1 + [H]            94.2
isopropyl        CC(C)CNC(=O)c1cccc(C(C)C)c1         CC(C)[CH]NC(=O)c1cccc(C(C)C)c1 + [H]         94.3
carboxy          CC(C)CNC(=O)c1cccc(C(=O)O)c1        CC(C)[CH]NC(=O)c1cccc(C(=O)O)c1 + [H]        95.0
acetamido        CC(=O)Nc1cccc(C(=O)NCC(C)C)c1       CC(=O)Nc1cccc(C(=O)N[CH]C(C)C)c1 + [H]       95.8